Bond lengths and angles of CC(C)[C@@H]1C[C@H]1/C=C/c1cccs1, computed (gas phase, atoms numbered as in the SMILES, hydrogens last):

bond: length (Å)
C1-C2: 1.524
C2-C3: 1.524
C2-C4: 1.507
C4-C5: 1.501
C5-C6: 1.504
C6-C7: 1.477
C7=C8: 1.339
C8-C9: 1.452
C9:C10: 1.373
C10:C11: 1.420
C11:C12: 1.364
C12:S13: 1.714
C6-C4: 1.510
S13:C9: 1.726

angle: value (degrees)
C1-C2-C3: 111.1
C1-C2-C4: 110.6
C3-C2-C4: 110.7
C2-C4-C5: 120.4
C2-C4-C6: 120.1
C5-C4-C6: 59.9
C4-C5-C6: 60.3
C5-C6-C7: 121.9
C5-C6-C4: 59.7
C7-C6-C4: 120.1
C6-C7-C8: 125.3
C7-C8-C9: 125.7
C8-C9-C10: 126.5
C8-C9-S13: 123.1